# Enthalpies of isomers (computed, gas phase, 298.15 K, ±0.01 eV)

## C11H14N2OS2

| isomer | relative enthalpy (eV) |
| --- | --- |
| C(=C\[C@@H]1CC[C@@H]2SCO[C@@H]2C1)/c1cnns1 | 0.000 |
| C(=C/[C@@H]1CC[C@H]2SCO[C@@H]2C1)/c1cnns1 | 0.042 |
| C(=C\[C@@H]1CC[C@@H]2SCO[C@H]2C1)/c1cnns1 | 0.072 |
| C(=C/[C@@H]1CC[C@@H]2SCO[C@H]2C1)/c1cnns1 | 0.163 |

## C5H5FN2O4

| isomer | relative enthalpy (eV) |
| --- | --- |
| O=C1NC(=O)[C@@H]([N+](=O)[O-])[C@@H]1CF | 0.000 |
| O=C1NC(=O)[C@H](CF)[C@@H]1[N+](=O)[O-] | 0.097 |